## Conformers (computed, gas phase, atoms numbered as in the SMILES, hydrogens last, from a machine-learned potential, ±0.1 kcal/mol)

### CC(C)OC(=O)CF

conformer,shape,relative energy (kcal/mol)
1,C1-C2-O4-C5 81°; C2-O4-C5-O6 1°; O4-C5-C7-F8 -179°,0.00
2,C1-C2-O4-C5 156°; C2-O4-C5-O6 -1°; O4-C5-C7-F8 0°,0.07
3,C1-C2-O4-C5 64°; C2-O4-C5-O6 0°; O4-C5-C7-F8 -180°,2.30

### CCN[C@@H](C(=O)O)N(C)C

conformer,shape,relative energy (kcal/mol)
1,C1-C2-N3-C4 -179°; C2-N3-C4-C5 125°; N3-C4-C5-O6 -20°; C4-C5-O7-H18 -9°; N3-C4-N8-C9 -52°; hydrogen bond N3-H···O6 2.21 Å; hydrogen bond O7-H···N8 1.97 Å,0.00
2,C1-C2-N3-C4 -179°; C2-N3-C4-C5 84°; N3-C4-C5-O6 -162°; C4-C5-O7-H18 -4°; N3-C4-N8-C9 -70°; hydrogen bond O7-H···N3 1.93 Å,1.04
3,C1-C2-N3-C4 -176°; C2-N3-C4-C5 74°; N3-C4-C5-O6 28°; C4-C5-O7-H18 -178°; N3-C4-N8-C9 71°,2.42
4,C1-C2-N3-C4 -57°; C2-N3-C4-C5 -172°; N3-C4-C5-O6 -160°; C4-C5-O7-H18 -4°; N3-C4-N8-C9 166°; hydrogen bond O7-H···N3 1.96 Å,2.91
5,C1-C2-N3-C4 -177°; C2-N3-C4-C5 164°; N3-C4-C5-O6 137°; C4-C5-O7-H18 -178°; N3-C4-N8-C9 -64°,3.19

### C=C(CCl)CO/C=C/F

conformer,shape,relative energy (kcal/mol)
1,C1-C2-C3-Cl4 116°; C1-C2-C5-O6 125°; C2-C5-O6-C7 177°; C5-O6-C7-C8 1°,0.00
2,C1-C2-C3-Cl4 114°; C1-C2-C5-O6 139°; C2-C5-O6-C7 -73°; C5-O6-C7-C8 2°,0.59
3,C1-C2-C3-Cl4 -111°; C1-C2-C5-O6 9°; C2-C5-O6-C7 81°; C5-O6-C7-C8 -7°,0.64
4,C1-C2-C3-Cl4 3°; C1-C2-C5-O6 127°; C2-C5-O6-C7 179°; C5-O6-C7-C8 1°,1.13

### C=C(CCl)CO/C=C\F

conformer,shape,relative energy (kcal/mol)
1,C1-C2-C3-Cl4 -115°; C1-C2-C5-O6 -125°; C2-C5-O6-C7 67°; C5-O6-C7-C8 -152°,0.00
2,C1-C2-C3-Cl4 116°; C1-C2-C5-O6 127°; C2-C5-O6-C7 173°; C5-O6-C7-C8 10°,0.23
3,C1-C2-C3-Cl4 122°; C1-C2-C5-O6 17°; C2-C5-O6-C7 74°; C5-O6-C7-C8 1°,0.50
4,C1-C2-C3-Cl4 -115°; C1-C2-C5-O6 -126°; C2-C5-O6-C7 -177°; C5-O6-C7-C8 171°,0.53